## Geometry and vibrations (computed, isolated molecules, Å, at the energy minimum)

### C[C@H]1CC[C@H](/C=C/c2nc(/C=N/O)[nH]c2C(C)(C)C)C1, C16H25N3O

45
C[C@H]1CC[C@H](/C=C/c2nc(/C=N/O)[nH]c2C(C)(C)C)C1
H -0.3765 0.7570 0.1387
C 0.9455 -0.2792 1.3891
H -2.4390 0.7130 -0.5084
H 2.6867 2.1427 4.3678
H 3.1722 1.3099 1.4768
H 1.4229 -1.2362 1.5724
H -3.1593 -1.5995 -3.3632
C 2.7626 1.1260 2.4735
H -3.0693 -0.0002 -4.0913
H -0.3770 2.2805 2.2299
H 1.8190 4.0424 2.2524
C 1.2650 0.8248 2.3429
C -0.9661 -1.2880 -1.6982
H -0.3708 1.3814 -1.9531
C -2.4799 -0.7837 -3.6161
C -0.1615 -1.2850 -0.5694
C 0.7423 3.7340 4.0688
H -3.4685 1.0624 -1.9000
C 1.5197 3.1980 2.8750
H 3.6930 2.9802 3.1974
O 0.1866 -6.6153 -2.5916
H -0.1362 0.5979 -3.5129
C -1.7922 -0.2199 -2.3719
H -1.7539 -1.1401 -4.3488
C 0.6922 2.2055 2.0259
N -0.8824 -2.5712 -2.1823
C -0.8886 0.9410 -2.8029
H 1.3700 4.3702 4.6939
C -0.0603 -3.2748 -1.3616
H 0.9141 0.5231 3.3388
C -2.8732 0.2892 -1.4118
H -0.2458 -6.9613 -3.3751
C 0.1212 -0.1821 0.3388
C 0.2629 -4.6697 -1.5648
H 3.3263 0.3082 2.9215
H 0.9244 -5.1535 -0.8549
H -0.1220 4.3175 3.7512
H -1.3356 -2.9480 -2.9954
N -0.2377 -5.2848 -2.5674
C 2.7758 2.4038 3.3105
H 0.3830 2.9094 4.6879
H -3.5374 -0.5227 -1.1159
H -1.4858 1.7189 -3.2814
N 0.3934 -2.5323 -0.3778
H 0.8401 2.4106 0.9630

Vibrational wavenumbers, cm⁻¹: 17, 34, 39, 49, 56, 79, 88, 120, 139, 149, 178, 184, 214, 225, 253, 268, 284, 301, 319, 323, 327, 339, 370, 382, 400, 401, 407, 431, 440, 476, 509, 562, 587, 601, 604, 630, 725, 741, 791, 811, 832, 836, 860, 883, 894, 904, 942, 947, 954, 958, 964, 994, 997, 1000, 1000, 1028, 1046, 1047, 1053, 1057, 1084, 1111, 1137, 1173, 1186, 1200, 1220, 1244, 1246, 1258, 1260, 1270, 1287, 1307, 1312, 1322, 1329, 1335, 1339, 1344, 1377, 1394, 1400, 1403, 1406, 1411, 1431, 1462, 1486, 1487, 1491, 1492, 1495, 1497, 1503, 1507, 1507, 1511, 1516, 1527, 1554, 1592, 1680, 1708, 2980, 3022, 3025, 3028, 3032, 3033, 3035, 3035, 3049, 3083, 3092, 3097, 3100, 3102, 3106, 3107, 3108, 3113, 3127, 3129, 3153, 3168, 3190, 3662, 3844
Zero-point energy: 1030 kJ/mol
Entropy at 298.15 K (vibrations below 60 cm^-1 counted as 60): 629.9 J/(mol K)
Rotational constants (GHz): 0.524, 0.144, 0.118

### C[C@H]1CC[C@H](/C=C\c2nc(/C=N/O)[nH]c2C(C)(C)C)C1, C16H25N3O

45
C[C@H]1CC[C@H](/C=C\c2nc(/C=N/O)[nH]c2C(C)(C)C)C1
H 3.6014 -3.3079 0.6419
C 0.7588 -2.0537 -0.8285
C 0.9748 -4.0657 0.6234
H 0.1053 -4.5259 0.1542
N 0.3373 -1.9534 -2.1305
H -0.7028 5.6870 1.0678
C -0.0637 0.5166 1.8232
H 2.6881 -3.3764 -2.2935
C 0.1460 -0.9923 -0.1750
H 0.0433 0.5628 2.9037
H 3.4674 -1.8905 -0.4086
H -1.7761 0.4004 -3.4293
C -2.0997 1.8902 1.2340
H 2.6554 -1.9055 1.1537
O -1.6240 -0.5881 -5.5942
C -0.4878 -0.8799 -2.2245
C 2.1637 -3.9839 -1.5544
H -0.2374 5.7299 2.7680
N -0.9188 -1.1390 -4.5219
H 0.5501 2.8521 2.7356
H -3.3485 3.6839 1.4915
H -2.5689 1.3376 0.4222
C 2.9285 -2.5206 0.2990
C -0.0385 3.0633 1.8414
H 2.8554 -4.7497 -1.2050
C -2.3368 3.3946 1.2061
C 1.6960 -3.1426 -0.3657
H 0.6163 3.6003 1.1523
H -1.9206 5.9878 2.3097
C -1.0208 5.4178 2.0767
H 0.5819 -2.5536 -2.8979
H -1.3890 -1.1664 -6.3228
N -0.6288 -0.2760 -1.0653
H -1.6029 3.6823 3.1827
H 0.5983 -1.4447 1.8854
H -0.2801 1.7528 0.1231
H 1.3301 -4.4942 -2.0403
C -1.1297 -0.4699 -3.4531
H -2.1462 3.7846 0.2011
H -2.4679 1.4803 2.1788
C 0.2439 -0.6524 1.2392
H 0.6336 -3.5232 1.5028
H 1.6492 -4.8577 0.9525
C -1.2731 3.9238 2.1671
C -0.5629 1.7654 1.1735

Vibrational wavenumbers, cm⁻¹: 11, 15, 37, 52, 64, 83, 110, 123, 126, 172, 181, 204, 220, 237, 245, 255, 276, 297, 322, 325, 330, 331, 371, 381, 400, 411, 418, 429, 454, 498, 546, 558, 574, 599, 602, 647, 723, 726, 765, 800, 818, 831, 845, 868, 898, 923, 936, 947, 954, 957, 964, 974, 990, 995, 1000, 1037, 1047, 1056, 1057, 1070, 1088, 1103, 1128, 1165, 1178, 1188, 1227, 1246, 1248, 1255, 1260, 1273, 1286, 1291, 1313, 1321, 1326, 1331, 1351, 1360, 1390, 1400, 1404, 1406, 1413, 1420, 1433, 1468, 1486, 1487, 1491, 1492, 1495, 1498, 1503, 1505, 1509, 1509, 1516, 1528, 1550, 1588, 1679, 1695, 3009, 3020, 3025, 3025, 3028, 3033, 3036, 3036, 3076, 3087, 3097, 3100, 3100, 3104, 3107, 3108, 3112, 3114, 3124, 3129, 3133, 3165, 3180, 3660, 3844
Zero-point energy: 1031 kJ/mol
Entropy at 298.15 K (vibrations below 60 cm^-1 counted as 60): 624.9 J/(mol K)
Rotational constants (GHz): 0.400, 0.183, 0.134

### C[C@H]1CC[C@H](/C=C\c2nc(/C=N\O)[nH]c2C(C)(C)C)C1, C16H25N3O

45
C[C@H]1CC[C@H](/C=C\c2nc(/C=N\O)[nH]c2C(C)(C)C)C1
C 1.4019 -0.3854 0.7048
H -1.0746 -4.0276 -2.2247
C -1.5602 -4.0915 -0.1078
C -2.9048 1.5730 -0.4652
C -0.7766 -3.0818 0.7527
H 1.4780 3.1401 2.6474
H -0.8830 3.4769 -0.1541
C 0.5971 2.0072 0.3103
C 1.3265 -1.7043 0.4650
H -3.4353 0.6324 -0.5130
H 3.2220 1.4144 -0.2435
H -1.4169 -2.3346 1.2208
H -0.3235 -1.7605 -0.8663
H 1.2231 -3.3880 -1.9347
H 3.8115 3.0803 -0.2631
H -1.7548 -4.9992 0.4651
H -0.4703 -5.4760 -1.4419
H -2.7335 -2.5650 -1.0846
H 2.5437 1.7938 2.2536
O -2.8751 3.7955 -0.6373
H -3.3944 -4.1923 -1.2649
N -3.6258 2.6032 -0.7161
C 1.4572 4.3455 0.2015
H -3.5347 4.4604 -0.8433
H 1.1244 4.4639 -0.8308
C 2.2687 2.8088 1.9743
H 2.1536 -2.3140 0.8188
C 0.6831 -3.6564 -1.0270
C -0.6239 -4.4061 -1.3050
C -2.8923 -3.5160 -0.5718
H 2.3422 4.9661 0.3380
N -0.9037 0.3252 0.0993
N -0.6284 2.5152 -0.0156
H 2.2903 -0.0249 1.2062
H 2.6277 2.5390 -1.4618
C 2.9355 2.4491 -0.4200
C 0.2256 -2.4434 -0.2171
H 1.3506 -4.2661 -0.4106
H 0.6831 4.7269 0.8696
H -0.2231 -3.5967 1.5425
H 3.1390 3.4499 2.1224
C 1.8045 2.8893 0.5154
C 0.4073 0.6293 0.3751
C -1.5019 1.4791 -0.1337
H -3.5596 -3.3348 0.2712

Vibrational wavenumbers, cm⁻¹: 14, 22, 46, 54, 58, 78, 103, 117, 120, 155, 190, 202, 220, 243, 262, 274, 282, 300, 322, 334, 349, 360, 376, 382, 396, 407, 438, 475, 529, 535, 552, 573, 600, 624, 657, 660, 722, 732, 782, 796, 810, 843, 849, 864, 901, 907, 915, 921, 938, 948, 954, 964, 990, 1000, 1006, 1022, 1045, 1052, 1055, 1057, 1094, 1110, 1119, 1159, 1197, 1199, 1218, 1241, 1247, 1254, 1268, 1280, 1282, 1306, 1309, 1328, 1330, 1334, 1336, 1365, 1373, 1376, 1400, 1404, 1410, 1424, 1432, 1460, 1479, 1487, 1488, 1492, 1494, 1497, 1501, 1507, 1509, 1511, 1516, 1519, 1531, 1569, 1693, 1699, 3021, 3021, 3026, 3026, 3033, 3036, 3038, 3050, 3072, 3088, 3095, 3096, 3101, 3102, 3104, 3107, 3108, 3114, 3125, 3128, 3131, 3181, 3206, 3661, 3853
Zero-point energy: 1033 kJ/mol
Entropy at 298.15 K (vibrations below 60 cm^-1 counted as 60): 620.9 J/(mol K)
Rotational constants (GHz): 0.450, 0.208, 0.152

### C[C@H]1CC[C@H](/C=N\c2cnc[nH]2)C[C@H]1C(=O)c1cccnn1, C16H19N5O

41
C[C@H]1CC[C@H](/C=N\c2cnc[nH]2)C[C@H]1C(=O)c1cccnn1
H 0.2740 2.4368 1.0451
H 1.9927 3.6559 0.9146
H 3.3117 2.1752 4.5911
C -0.5471 0.2459 -2.7097
N 1.9018 1.1153 2.7264
C -2.1930 -1.1011 -0.6434
C 0.4250 1.4030 0.7239
C 1.4381 0.0200 -1.1475
C -3.5892 -4.4306 -1.6513
C 2.3981 2.4083 2.7069
H -0.7901 1.2719 -2.4371
C -0.9410 0.8082 0.3680
H -1.5588 0.7310 1.2650
H -4.3513 -2.4020 -1.6080
H 1.9063 -0.6765 -0.4467
H -1.4669 -0.2220 -3.0615
H -2.4173 -6.2450 -1.5104
N 3.1388 2.7802 3.8087
H 2.0842 0.0638 -2.0263
C -2.3224 -2.5749 -0.9295
C 3.5533 4.0528 3.6248
H -1.4668 1.4907 -0.2998
C -0.8300 -0.5622 -0.2932
C 1.3540 1.4001 -0.5032
C 0.0707 -0.5332 -1.5517
H 4.1461 4.5828 4.3493
H 0.2108 -1.5668 -1.8725
H 0.7530 -0.3607 2.0365
C -2.4456 -5.1749 -1.3605
H 0.9781 2.1283 -1.2258
N -1.3187 -4.6497 -0.8868
H 2.3526 1.7285 -0.2137
C -3.5282 -3.0763 -1.4262
C 1.0531 0.6728 1.8767
O -3.1833 -0.4037 -0.7271
C 2.4236 3.5246 1.8892
H -0.3723 -1.2837 0.3876
H 0.1498 0.2802 -3.5472
N -1.2606 -3.3365 -0.6724
N 3.1437 4.5355 2.4726
H -4.4767 -4.9118 -2.0346

Vibrational wavenumbers, cm⁻¹: 24, 24, 43, 52, 71, 99, 105, 122, 150, 160, 197, 200, 226, 250, 272, 283, 346, 359, 370, 372, 397, 422, 473, 497, 515, 562, 583, 612, 635, 650, 681, 689, 700, 707, 720, 762, 785, 814, 829, 841, 844, 862, 886, 913, 922, 933, 958, 961, 979, 1016, 1020, 1023, 1025, 1037, 1044, 1063, 1070, 1086, 1102, 1109, 1115, 1156, 1168, 1171, 1172, 1198, 1203, 1234, 1248, 1260, 1274, 1285, 1309, 1318, 1346, 1350, 1361, 1369, 1376, 1388, 1402, 1417, 1420, 1425, 1429, 1455, 1471, 1487, 1490, 1495, 1502, 1511, 1513, 1571, 1599, 1621, 1682, 1747, 3026, 3033, 3039, 3042, 3052, 3056, 3061, 3074, 3089, 3096, 3108, 3110, 3120, 3195, 3210, 3224, 3263, 3282, 3667
Zero-point energy: 890 kJ/mol
Entropy at 298.15 K (vibrations below 60 cm^-1 counted as 60): 593.4 J/(mol K)
Rotational constants (GHz): 0.797, 0.114, 0.110

### C[C@H]1CC[C@H](C=O)[C@H]1S(N)(=O)=O, C7H13NO3S

25
C[C@H]1CC[C@H](C=O)[C@H]1S(N)(=O)=O
C 0.9525 0.7613 -0.5210
H 0.9026 1.2290 3.2164
H 1.2133 -0.3403 -2.3807
H -1.5321 -2.4366 1.0258
H 0.1420 2.4961 2.4188
H -2.5085 -1.0931 0.4415
O 3.1405 0.1419 0.2730
O -1.6057 1.3511 1.1273
C -0.5411 -1.2025 -0.4652
H 2.9131 1.6012 -1.0839
H -1.1593 -0.9388 -2.5449
N 0.5303 1.5669 2.3403
C 0.3286 -0.2761 0.4273
C -1.7763 -1.8436 0.1476
H 0.1383 -2.0021 -0.7758
H 1.1029 -0.8310 0.9569
C -0.8266 -0.3433 -1.6956
O -0.9157 -0.4477 2.7088
S -0.5913 0.5301 1.7189
H -1.6043 0.3850 -1.4572
H -2.2400 -2.4959 -0.5922
C 2.4507 0.8444 -0.4245
H 0.4264 1.2224 -2.6073
H 0.5600 1.7589 -0.3098
C 0.4997 0.3628 -1.9445

Vibrational wavenumbers, cm⁻¹: 38, 80, 82, 142, 162, 205, 210, 221, 271, 281, 309, 345, 384, 405, 448, 510, 531, 557, 609, 639, 669, 796, 843, 866, 904, 908, 943, 949, 988, 1000, 1036, 1080, 1088, 1128, 1148, 1160, 1189, 1190, 1229, 1244, 1287, 1301, 1320, 1345, 1363, 1375, 1386, 1406, 1420, 1426, 1496, 1503, 1509, 1515, 1592, 1779, 2928, 3020, 3038, 3046, 3051, 3056, 3094, 3107, 3116, 3120, 3138, 3533, 3645
Zero-point energy: 543 kJ/mol
Entropy at 298.15 K (vibrations below 60 cm^-1 counted as 60): 458.0 J/(mol K)
Rotational constants (GHz): 1.032, 0.839, 0.595

### C[C@H]1CC[C@H](C=O)[C@@H]1S(N)(=O)=O, C7H13NO3S

25
C[C@H]1CC[C@H](C=O)[C@@H]1S(N)(=O)=O
H -0.8834 -0.8463 2.3042
C -0.3916 -0.4379 -0.4927
H 0.4519 -2.1489 0.4682
H -0.7694 1.4867 0.3806
H 2.0939 1.2555 -1.4836
H -2.8767 -0.6841 0.7839
O 0.6646 -0.4374 -2.8468
O -1.1015 1.2438 -2.3528
H 0.9640 2.4873 -1.7846
C -0.3742 0.0300 1.8927
H -1.0970 -1.1667 -0.8956
N 1.1366 1.5722 -1.3956
H 1.5907 -0.9069 2.2219
C -1.0526 0.4526 0.5857
C 0.8106 -1.1512 0.1995
C 2.0428 -1.3641 -0.6553
O 3.0178 -0.6504 -0.5984
C -2.5668 0.3451 0.5932
H 2.0225 -2.2279 -1.3349
H -2.9931 0.9734 1.3747
H -2.9816 0.6596 -0.3630
S 0.0411 0.4869 -1.9484
H -0.4106 0.8170 2.6441
C 1.0422 -0.3401 1.4718
H 1.6199 0.5517 1.2313

Vibrational wavenumbers, cm⁻¹: 53, 100, 115, 157, 178, 189, 239, 247, 261, 284, 310, 329, 383, 409, 462, 499, 523, 551, 594, 634, 698, 750, 843, 868, 898, 919, 931, 969, 989, 1008, 1045, 1072, 1097, 1101, 1145, 1170, 1183, 1198, 1225, 1261, 1274, 1314, 1323, 1326, 1369, 1380, 1384, 1396, 1417, 1428, 1496, 1503, 1508, 1513, 1587, 1764, 2990, 3027, 3031, 3035, 3058, 3072, 3075, 3103, 3108, 3125, 3125, 3516, 3643
Zero-point energy: 543 kJ/mol
Entropy at 298.15 K (vibrations below 60 cm^-1 counted as 60): 450.9 J/(mol K)
Rotational constants (GHz): 1.020, 0.942, 0.594